# Calculated deprotonation enthalpies (isolated molecules, 298.15 K, ±0.02 eV)

## NCC1CCC(S)CC1

| ion formed | atom | deprotonation enthalpy (eV) |
| --- | --- | --- |
| NCC1CCC([S-])CC1 | S | 15.201 |
| [NH-]CC1CCC(S)CC1 | N | 16.980 |

## NCC1CCC([N+](=O)[O-])CC1

| ion formed | atom | deprotonation enthalpy (eV) |
| --- | --- | --- |
| NCC1CC[C-]([N+](=O)[O-])CC1 | C | 15.435 |
| [NH-]CC1CCC([N+](=O)[O-])CC1 | N | 16.765 |

## NCC1CCC(c2ccccc2)CC1

| ion formed | atom | deprotonation enthalpy (eV) |
| --- | --- | --- |
| [NH-]CC1CCC(c2ccccc2)CC1 | N | 17.041 |

## aminomethylcyclohexane, NCC1CCCCC1

| ion formed | atom | deprotonation enthalpy (eV) |
| --- | --- | --- |
| [NH-]CC1CCCCC1 | N | 17.151 |

## Nc1ccc(C2CCC(OC(F)(F)F)CC2)cc1

| ion formed | atom | deprotonation enthalpy (eV) |
| --- | --- | --- |
| [NH-]c1ccc(C2CCC(OC(F)(F)F)CC2)cc1 | N | 15.736 |

## O=C(O)C1CCC(Oc2ccccc2)CC1

| ion formed | atom | deprotonation enthalpy (eV) |
| --- | --- | --- |
| O=C([O-])C1CCC(Oc2ccccc2)CC1 | O | 14.737 |
| O=C(O)[C-]1CCC(Oc2ccccc2)CC1 | C | 15.738 |

## carboxycyclohexane, O=C(O)C1CCCCC1

| ion formed | atom | deprotonation enthalpy (eV) |
| --- | --- | --- |
| O=C([O-])C1CCCCC1 | O | 14.943 |
| O=C(O)[C-]1CCCCC1 | C | 15.994 |